Conformers of COc1ccc(CC(=O)/C=C(/O)C2CCC2)cc1, computed (isolated molecules, atoms numbered as in the SMILES, hydrogens last, from a machine-learned potential, ±0.1 kcal/mol)

conformer: shape, relative energy (kcal/mol)
1: C1-O2-C3-C4 179°; C5-C6-C7-C8 -117°; C6-C7-C8-O9 -109°; C7-C8-C10-C11 -175°; C10-C11-O12-H27 0°, 0.00
2: C1-O2-C3-C4 180°; C5-C6-C7-C8 -113°; C6-C7-C8-O9 -113°; C7-C8-C10-C11 180°; C10-C11-O12-H27 0°, 0.07
3: C1-O2-C3-C4 -179°; C5-C6-C7-C8 -56°; C6-C7-C8-O9 118°; C7-C8-C10-C11 -176°; C10-C11-O12-H27 2°, 0.12
4: C1-O2-C3-C4 180°; C5-C6-C7-C8 -119°; C6-C7-C8-O9 -114°; C7-C8-C10-C11 -173°; C10-C11-O12-H27 1°, 0.20
5: C1-O2-C3-C4 -180°; C5-C6-C7-C8 59°; C6-C7-C8-O9 -125°; C7-C8-C10-C11 -179°; C10-C11-O12-H27 0°, 1.65